**Calculated electron affinities of radicals (isolated molecules, 298.15 K, ±0.02 eV)**

radical: anion | electron affinity (eV)
CN(C)[CH]C(=O)N(C)C: CN(C)[CH-]C(=O)N(C)C | 1.045
[NH]CN1CCC(Cl)C1: [NH-]CN1CCC(Cl)C1 | 1.313
C=CC1C=C[N]C=C1: C=CC1C=C[N-]C=C1 | 1.501
[NH]C(=N)CBr: N=C([NH-])CBr | 2.414
CCOP([O])(=O)O: CCOP(=O)([O-])O | 4.262